Bond dissociation enthalpies, computed (gas phase, 298.15 K, some bonds left out, machine-learned potential, ±0.019 eV)

CN(C)C1NCCCN1:

| bond | radicals formed | bond dissociation enthalpy (eV) |
| --- | --- | --- |
| C-N | C[N]C + [CH]1NCCCN1 | 3.297 |
| C-N | [CH3] + C[N]C1NCCCN1 | 3.488 |
| C-H | CN(C)[C]1NCCCN1 + [H] | 3.936 |
| C-H | [CH2]N(C)C1NCCCN1 + [H] | 4.001 |
| N-H | CN(C)C1[N]CCCN1 + [H] | 4.151 |
| C-H | CN(C)C1NC[CH]CN1 + [H] | 4.366 |

OCSCBr:

| bond | radicals formed | bond dissociation enthalpy (eV) |
| --- | --- | --- |
| C-Br | [CH2]SCO + [Br] | 2.753 |
| C-S | OC[S] + [CH2]Br | 3.185 |
| C-S | [CH2]O + [S]CBr | 3.206 |
| C-O | [OH] + [CH2]SCBr | 3.874 |
| C-H | O[CH]SCBr + [H] | 4.009 |
| C-H | OCS[CH]Br + [H] | 4.070 |
| O-H | [O]CSCBr + [H] | 4.577 |